Conformers, computed (isolated molecules, atoms numbered as in the SMILES, hydrogens last, machine-learned potential, ±0.004 eV)

Nc1nc2cnc3c(c2cc1Cl)N[C@H](B(O)O)S3:

| conformer | shape | relative energy (eV) |
| --- | --- | --- |
| 1 | H19-N1-C2-N3 15°; N13-C14-B15-O16 -90°; C14-B15-O16-H25 -1°; C14-B15-O17-H26 -176° | 0.000 |
| 2 | H19-N1-C2-N3 -15°; N13-C14-B15-O16 94°; C14-B15-O16-H25 -179°; C14-B15-O17-H26 -8° | 0.022 |
| 3 | H19-N1-C2-N3 -16°; N13-C14-B15-O16 169°; C14-B15-O16-H25 176°; C14-B15-O17-H26 -177° | 0.079 |
| 4 | H19-N1-C2-N3 15°; N13-C14-B15-O16 81°; C14-B15-O16-H25 2°; C14-B15-O17-H26 -4° | 0.094 |
| 5 | H19-N1-C2-N3 -15°; N13-C14-B15-O16 -110°; C14-B15-O16-H25 -3°; C14-B15-O17-H26 10° | 0.189 |

N#CCc1cccnc1-c1ccco1:

| conformer | shape | relative energy (eV) |
| --- | --- | --- |
| 1 | C2-C3-C4-C5 1°; N8-C9-C10-C11 1° | 0.000 |
| 2 | C2-C3-C4-C5 106°; N8-C9-C10-C11 -2° | 0.043 |

C=C(c1ccco1)S(N)(=O)=O:

| conformer | shape | relative energy (eV) |
| --- | --- | --- |
| 1 | C1-C2-C3-C4 -163°; C1-C2-S8-N9 -112°; C2-S8-N9-H17 -64° | 0.000 |
| 2 | C1-C2-C3-C4 -165°; C1-C2-S8-N9 -111°; C2-S8-N9-H17 -121° | 0.022 |
| 3 | C1-C2-C3-C4 -32°; C1-C2-S8-N9 -117°; C2-S8-N9-H17 70° | 0.062 |
| 4 | C1-C2-C3-C4 180°; C1-C2-S8-N9 0°; C2-S8-N9-H17 116° | 0.079 |